## Calculated electron affinities of radicals (isolated molecules, 298.15 K, ±2 kJ/mol)

radical	anion	electron affinity (kJ/mol)
[CH2]C(=O)C1CC(C2CC2)CCC1=O	[CH2-]C(=O)C1CC(C2CC2)CCC1=O	219.0
CC(=O)[C]1CC(C2CC2)CCC1=O	CC(=O)[C-]1CC(C2CC2)CCC1=O	254.0
CC(=O)C1CC(C2CC2)C[CH]C1=O	CC(=O)C1CC(C2CC2)C[CH-]C1=O	198.1